Tautomers, computed (isolated molecules, 298.15 K, ±2 kJ/mol)

tautomer A: tautomer B; ΔH (A to B) (kJ/mol); ΔG (A to B) (kJ/mol); B at equilibrium (%)
COC(=O)COC(=O)c1cccc(C(C)(C)C)c1: COC(O)=COC(=O)c1cccc(C(C)(C)C)c1; 110.7; 110.5; <1
NCCNC(=O)OCCc1ccccc1: NCCN=C(O)OCCc1ccccc1; 70.6; 73.7; <1
COS(=O)(=O)OCCC(C)=O: COS(=O)(=O)OCC=C(C)O; 37.6; 40.6; <1
COS(=O)(=O)OCCC(C)=O: C=C(O)CCOS(=O)(=O)OC; 56.4; 56.9; <1
CC(=O)OC(O)C(=O)OCCN: CC(=O)OC(=O)C(O)OCCN; 50.4; 50.3; <1
CC(=O)OC(O)C(=O)OCCN: C=C(O)OC(O)=C(O)OCCN; 231.6; 235.2; <1
CC(=O)OC(O)C(=O)OCCN: C=C(O)OC(=O)C(O)OCCN; 106.4; 113.6; <1
CC(=O)OC(O)C(=O)OCCN: C=C(O)OC(O)C(=O)OCCN; 97.9; 106.7; <1
O=[N+]([O-])c1ccc2nc(O)[nH]c2c1: O=[N+]([O-])c1ccc2[nH]c(O)nc2c1; 1.1; 1.1; 39
O=[N+]([O-])c1ccc2nc(O)[nH]c2c1: O=c1[nH]c2ccc([N+](=O)[O-])cc2[nH]1; -44.2; -44.9; >99